A distorted molecule: calculated positions (Å) and forces (eV/Å, ±0.009); atoms in the order of the SMILES, hydrogens last

C#C[C@H]1C[C@H]1[SiH3]

Energy above the relaxed shape: 2.93 eV

atom x y z Fx Fy Fz
C1 -0.59 -2.63 -0.29 3.06 12.62 9.09
C2 -0.39 -1.52 0.51 -2.34 -12.93 -8.83
C3 -0.20 -0.39 1.17 2.58 5.79 0.78
C4 1.20 0.40 1.10 -2.50 -5.20 -7.97
C5 -0.02 0.95 0.35 -0.47 2.61 4.32
Si6 -0.17 1.14 -1.45 -0.62 -2.49 -0.98
H7 -0.87 -3.38 -0.83 -1.43 -4.17 -2.95
H8 -0.69 -0.27 2.07 -0.82 0.23 1.41
H9 1.94 -0.22 0.45 -1.28 1.47 1.34
H10 1.50 0.77 1.92 2.11 2.80 5.63
H11 -0.44 1.91 1.04 0.82 -2.64 -1.97
H12 -1.57 0.82 -1.99 0.83 0.22 0.49
H13 0.79 0.08 -1.92 -0.36 0.40 -0.20
H14 0.21 2.38 -1.99 0.40 1.27 -0.17